Bond dissociation enthalpies, calculated (isolated molecules, 298.15 K, machine-learned potential, ±0.6 kcal/mol)

**CN(C)c1cccc(NC(=O)CF)c1**

{"bond": "C-N", "radicals_formed": "CN(C)c1c[c]ccc1 + [NH]C(=O)CF", "bond_dissociation_enthalpy_kcal_per_mol": 115.0}
{"bond": "C-H", "radicals_formed": "CN(C)c1cc[c]c(NC(=O)CF)c1 + [H] (hydrogen atom)", "bond_dissociation_enthalpy_kcal_per_mol": 114.5}
{"bond": "C-H", "radicals_formed": "CN(C)c1c[c]cc(NC(=O)CF)c1 + [H] (hydrogen atom)", "bond_dissociation_enthalpy_kcal_per_mol": 112.5}
{"bond": "C-H", "radicals_formed": "CN(C)c1[c]ccc(NC(=O)CF)c1 + [H] (hydrogen atom)", "bond_dissociation_enthalpy_kcal_per_mol": 112.0}
{"bond": "C-H", "radicals_formed": "CN(C)c1[c]c(NC(=O)CF)ccc1 + [H] (hydrogen atom)", "bond_dissociation_enthalpy_kcal_per_mol": 111.6}
{"bond": "C-F", "radicals_formed": "[CH2]C(=O)Nc1cccc(N(C)C)c1 + [F] (fluorine atom)", "bond_dissociation_enthalpy_kcal_per_mol": 108.3}
{"bond": "N-H", "radicals_formed": "CN(C)c1cccc([N]C(=O)CF)c1 + [H] (hydrogen atom)", "bond_dissociation_enthalpy_kcal_per_mol": 100.0}
{"bond": "C-N", "radicals_formed": "C[N]C + O=C(CF)Nc1c[c]ccc1", "bond_dissociation_enthalpy_kcal_per_mol": 95.5}
{"bond": "C-H", "radicals_formed": "CN(C)c1cccc(NC(=O)[CH]F)c1 + [H] (hydrogen atom)", "bond_dissociation_enthalpy_kcal_per_mol": 95.2}
{"bond": "C-H", "radicals_formed": "[CH2]N(C)c1cccc(NC(=O)CF)c1 + [H] (hydrogen atom)", "bond_dissociation_enthalpy_kcal_per_mol": 90.1}
{"bond": "C-C", "radicals_formed": "CN(C)c1cccc(N[C]=O)c1 + [CH2]F", "bond_dissociation_enthalpy_kcal_per_mol": 88.7}
{"bond": "C-N", "radicals_formed": "CN(C)c1cccc([NH])c1 + O=[C]CF", "bond_dissociation_enthalpy_kcal_per_mol": 87.9}
{"bond": "C-N", "radicals_formed": "[CH3] (methyl radical) + C[N]c1cccc(NC(=O)CF)c1", "bond_dissociation_enthalpy_kcal_per_mol": 70.5}

**CN(C)c1cccc(NC(=O)CN)c1**

{"bond": "C-H", "radicals_formed": "CN(C)c1cc[c]c(NC(=O)CN)c1 + [H] (hydrogen atom)", "bond_dissociation_enthalpy_kcal_per_mol": 114.4}
{"bond": "C-N", "radicals_formed": "CN(C)c1c[c]ccc1 + [NH]C(=O)CN", "bond_dissociation_enthalpy_kcal_per_mol": 112.7}
{"bond": "C-H", "radicals_formed": "CN(C)c1c[c]cc(NC(=O)CN)c1 + [H] (hydrogen atom)", "bond_dissociation_enthalpy_kcal_per_mol": 112.3}
{"bond": "C-H", "radicals_formed": "CN(C)c1[c]ccc(NC(=O)CN)c1 + [H] (hydrogen atom)", "bond_dissociation_enthalpy_kcal_per_mol": 111.9}
{"bond": "C-H", "radicals_formed": "CN(C)c1[c]c(NC(=O)CN)ccc1 + [H] (hydrogen atom)", "bond_dissociation_enthalpy_kcal_per_mol": 111.5}
{"bond": "N-H", "radicals_formed": "CN(C)c1cccc(NC(=O)C[NH])c1 + [H] (hydrogen atom)", "bond_dissociation_enthalpy_kcal_per_mol": 99.8}
{"bond": "N-H", "radicals_formed": "CN(C)c1cccc([N]C(=O)CN)c1 + [H] (hydrogen atom)", "bond_dissociation_enthalpy_kcal_per_mol": 98.1}
{"bond": "C-N", "radicals_formed": "C[N]C + NCC(=O)Nc1c[c]ccc1", "bond_dissociation_enthalpy_kcal_per_mol": 95.0}
{"bond": "C-H", "radicals_formed": "[CH2]N(C)c1cccc(NC(=O)CN)c1 + [H] (hydrogen atom)", "bond_dissociation_enthalpy_kcal_per_mol": 89.9}
{"bond": "C-N", "radicals_formed": "CN(C)c1cccc([NH])c1 + NC[C]=O", "bond_dissociation_enthalpy_kcal_per_mol": 85.7}
{"bond": "C-H", "radicals_formed": "CN(C)c1cccc(NC(=O)[CH]N)c1 + [H] (hydrogen atom)", "bond_dissociation_enthalpy_kcal_per_mol": 85.5}
{"bond": "C-N", "radicals_formed": "[CH2]C(=O)Nc1cccc(N(C)C)c1 + [NH2] (amino radical)", "bond_dissociation_enthalpy_kcal_per_mol": 84.3}
{"bond": "C-C", "radicals_formed": "CN(C)c1cccc(N[C]=O)c1 + [CH2]N", "bond_dissociation_enthalpy_kcal_per_mol": 82.5}
{"bond": "C-N", "radicals_formed": "[CH3] (methyl radical) + C[N]c1cccc(NC(=O)CN)c1", "bond_dissociation_enthalpy_kcal_per_mol": 70.0}

**CN(C)c1cccc(NC(=O)CO)c1**

{"bond": "C-H", "radicals_formed": "CN(C)c1cc[c]c(NC(=O)CO)c1 + [H] (hydrogen atom)", "bond_dissociation_enthalpy_kcal_per_mol": 114.3}
{"bond": "C-H", "radicals_formed": "CN(C)c1c[c]cc(NC(=O)CO)c1 + [H] (hydrogen atom)", "bond_dissociation_enthalpy_kcal_per_mol": 112.5}
{"bond": "C-H", "radicals_formed": "CN(C)c1[c]ccc(NC(=O)CO)c1 + [H] (hydrogen atom)", "bond_dissociation_enthalpy_kcal_per_mol": 112.1}
{"bond": "C-H", "radicals_formed": "CN(C)c1[c]c(NC(=O)CO)ccc1 + [H] (hydrogen atom)", "bond_dissociation_enthalpy_kcal_per_mol": 111.7}
{"bond": "C-N", "radicals_formed": "CN(C)c1c[c]ccc1 + [NH]C(=O)CO", "bond_dissociation_enthalpy_kcal_per_mol": 111.6}
{"bond": "O-H", "radicals_formed": "CN(C)c1cccc(NC(=O)C[O])c1 + [H] (hydrogen atom)", "bond_dissociation_enthalpy_kcal_per_mol": 105.1}
{"bond": "N-H", "radicals_formed": "CN(C)c1cccc([N]C(=O)CO)c1 + [H] (hydrogen atom)", "bond_dissociation_enthalpy_kcal_per_mol": 97.3}
{"bond": "C-N", "radicals_formed": "C[N]C + O=C(CO)Nc1c[c]ccc1", "bond_dissociation_enthalpy_kcal_per_mol": 95.5}
{"bond": "C-O", "radicals_formed": "[CH2]C(=O)Nc1cccc(N(C)C)c1 + [OH] (hydroxyl radical)", "bond_dissociation_enthalpy_kcal_per_mol": 91.5}
{"bond": "C-H", "radicals_formed": "[CH2]N(C)c1cccc(NC(=O)CO)c1 + [H] (hydrogen atom)", "bond_dissociation_enthalpy_kcal_per_mol": 90.2}
{"bond": "C-N", "radicals_formed": "CN(C)c1cccc([NH])c1 + O=[C]CO", "bond_dissociation_enthalpy_kcal_per_mol": 86.5}
{"bond": "C-C", "radicals_formed": "CN(C)c1cccc(N[C]=O)c1 + [CH2]O", "bond_dissociation_enthalpy_kcal_per_mol": 85.4}
{"bond": "C-H", "radicals_formed": "CN(C)c1cccc(NC(=O)[CH]O)c1 + [H] (hydrogen atom)", "bond_dissociation_enthalpy_kcal_per_mol": 84.2}
{"bond": "C-N", "radicals_formed": "[CH3] (methyl radical) + C[N]c1cccc(NC(=O)CO)c1", "bond_dissociation_enthalpy_kcal_per_mol": 70.8}

**CN(C)c1cccc(NC(=O)C[N+](=O)[O-])c1**

{"bond": "C-H", "radicals_formed": "CN(C)c1cc[c]c(NC(=O)C[N+](=O)[O-])c1 + [H] (hydrogen atom)", "bond_dissociation_enthalpy_kcal_per_mol": 114.8}
{"bond": "C-N", "radicals_formed": "CN(C)c1c[c]ccc1 + [NH]C(=O)C[N+](=O)[O-]", "bond_dissociation_enthalpy_kcal_per_mol": 113.8}
{"bond": "C-H", "radicals_formed": "CN(C)c1c[c]cc(NC(=O)C[N+](=O)[O-])c1 + [H] (hydrogen atom)", "bond_dissociation_enthalpy_kcal_per_mol": 112.7}
{"bond": "C-H", "radicals_formed": "CN(C)c1[c]ccc(NC(=O)C[N+](=O)[O-])c1 + [H] (hydrogen atom)", "bond_dissociation_enthalpy_kcal_per_mol": 112.1}
{"bond": "C-H", "radicals_formed": "CN(C)c1[c]c(NC(=O)C[N+](=O)[O-])ccc1 + [H] (hydrogen atom)", "bond_dissociation_enthalpy_kcal_per_mol": 111.6}
{"bond": "N-H", "radicals_formed": "CN(C)c1cccc([N]C(=O)C[N+](=O)[O-])c1 + [H] (hydrogen atom)", "bond_dissociation_enthalpy_kcal_per_mol": 96.7}
{"bond": "C-N", "radicals_formed": "C[N]C + O=C(C[N+](=O)[O-])Nc1c[c]ccc1", "bond_dissociation_enthalpy_kcal_per_mol": 95.7}
{"bond": "C-H", "radicals_formed": "CN(C)c1cccc(NC(=O)[CH][N+](=O)[O-])c1 + [H] (hydrogen atom)", "bond_dissociation_enthalpy_kcal_per_mol": 95.0}
{"bond": "C-H", "radicals_formed": "[CH2]N(C)c1cccc(NC(=O)C[N+](=O)[O-])c1 + [H] (hydrogen atom)", "bond_dissociation_enthalpy_kcal_per_mol": 90.2}
{"bond": "C-N", "radicals_formed": "CN(C)c1cccc([NH])c1 + O=[C]C[N+](=O)[O-]", "bond_dissociation_enthalpy_kcal_per_mol": 87.6}
{"bond": "C-C", "radicals_formed": "CN(C)c1cccc(N[C]=O)c1 + [CH2][N+](=O)[O-]", "bond_dissociation_enthalpy_kcal_per_mol": 84.9}
{"bond": "C-N", "radicals_formed": "[CH3] (methyl radical) + C[N]c1cccc(NC(=O)C[N+](=O)[O-])c1", "bond_dissociation_enthalpy_kcal_per_mol": 70.8}
{"bond": "C-N", "radicals_formed": "[CH2]C(=O)Nc1cccc(N(C)C)c1 + O=[N+][O-]", "bond_dissociation_enthalpy_kcal_per_mol": 54.7}

**COC(=O)CC(=O)Nc1cccc(Br)c1**

{"bond": "C-H", "radicals_formed": "COC(=O)CC(=O)Nc1[c]c(Br)ccc1 + [H] (hydrogen atom)", "bond_dissociation_enthalpy_kcal_per_mol": 114.8}
{"bond": "C-H", "radicals_formed": "COC(=O)CC(=O)Nc1cc[c]c(Br)c1 + [H] (hydrogen atom)", "bond_dissociation_enthalpy_kcal_per_mol": 114.7}
{"bond": "C-H", "radicals_formed": "COC(=O)CC(=O)Nc1[c]ccc(Br)c1 + [H] (hydrogen atom)", "bond_dissociation_enthalpy_kcal_per_mol": 113.9}
{"bond": "C-N", "radicals_formed": "COC(=O)CC([NH])=O + Brc1c[c]ccc1", "bond_dissociation_enthalpy_kcal_per_mol": 113.1}
{"bond": "C-H", "radicals_formed": "COC(=O)CC(=O)Nc1c[c]cc(Br)c1 + [H] (hydrogen atom)", "bond_dissociation_enthalpy_kcal_per_mol": 112.6}
{"bond": "C-O", "radicals_formed": "C[O] (methoxy radical) + O=[C]CC(=O)Nc1cccc(Br)c1", "bond_dissociation_enthalpy_kcal_per_mol": 102.4}
{"bond": "N-H", "radicals_formed": "COC(=O)CC(=O)[N]c1cccc(Br)c1 + [H] (hydrogen atom)", "bond_dissociation_enthalpy_kcal_per_mol": 100.6}
{"bond": "C-H", "radicals_formed": "[CH2]OC(=O)CC(=O)Nc1cccc(Br)c1 + [H] (hydrogen atom)", "bond_dissociation_enthalpy_kcal_per_mol": 100.3}
{"bond": "C-H", "radicals_formed": "COC(=O)[CH]C(=O)Nc1cccc(Br)c1 + [H] (hydrogen atom)", "bond_dissociation_enthalpy_kcal_per_mol": 92.3}
{"bond": "C-C", "radicals_formed": "CO[C]=O + [CH2]C(=O)Nc1cccc(Br)c1", "bond_dissociation_enthalpy_kcal_per_mol": 91.0}
{"bond": "C-O", "radicals_formed": "[CH3] (methyl radical) + [O]C(=O)CC(=O)Nc1cccc(Br)c1", "bond_dissociation_enthalpy_kcal_per_mol": 90.9}
{"bond": "C-N", "radicals_formed": "COC(=O)C[C]=O + [NH]c1cccc(Br)c1", "bond_dissociation_enthalpy_kcal_per_mol": 87.7}
{"bond": "C-C", "radicals_formed": "[CH2]C(=O)OC + O=[C]Nc1cccc(Br)c1", "bond_dissociation_enthalpy_kcal_per_mol": 85.2}
{"bond": "C-Br", "radicals_formed": "COC(=O)CC(=O)Nc1c[c]ccc1 + [Br] (bromine atom)", "bond_dissociation_enthalpy_kcal_per_mol": 82.0}

**COC(=O)CC(=O)Nc1cccc(C(=O)O)c1**

{"bond": "C-H", "radicals_formed": "COC(=O)CC(=O)Nc1[c]c(C(=O)O)ccc1 + [H] (hydrogen atom)", "bond_dissociation_enthalpy_kcal_per_mol": 114.6}
{"bond": "C-H", "radicals_formed": "COC(=O)CC(=O)Nc1cc[c]c(C(=O)O)c1 + [H] (hydrogen atom)", "bond_dissociation_enthalpy_kcal_per_mol": 114.5}
{"bond": "C-N", "radicals_formed": "COC(=O)CC([NH])=O + O=C(O)c1c[c]ccc1", "bond_dissociation_enthalpy_kcal_per_mol": 113.4}
{"bond": "C-H", "radicals_formed": "COC(=O)CC(=O)Nc1[c]ccc(C(=O)O)c1 + [H] (hydrogen atom)", "bond_dissociation_enthalpy_kcal_per_mol": 113.3}
{"bond": "C-H", "radicals_formed": "COC(=O)CC(=O)Nc1c[c]cc(C(=O)O)c1 + [H] (hydrogen atom)", "bond_dissociation_enthalpy_kcal_per_mol": 112.9}
{"bond": "C-O", "radicals_formed": "COC(=O)CC(=O)Nc1cccc([C]=O)c1 + [OH] (hydroxyl radical)", "bond_dissociation_enthalpy_kcal_per_mol": 109.4}
{"bond": "O-H", "radicals_formed": "COC(=O)CC(=O)Nc1cccc(C([O])=O)c1 + [H] (hydrogen atom)", "bond_dissociation_enthalpy_kcal_per_mol": 109.3}
{"bond": "C-C", "radicals_formed": "COC(=O)CC(=O)Nc1c[c]ccc1 + O=[C]O", "bond_dissociation_enthalpy_kcal_per_mol": 106.8}
{"bond": "C-O", "radicals_formed": "C[O] (methoxy radical) + O=[C]CC(=O)Nc1cccc(C(=O)O)c1", "bond_dissociation_enthalpy_kcal_per_mol": 102.2}
{"bond": "C-H", "radicals_formed": "[CH2]OC(=O)CC(=O)Nc1cccc(C(=O)O)c1 + [H] (hydrogen atom)", "bond_dissociation_enthalpy_kcal_per_mol": 100.1}
{"bond": "N-H", "radicals_formed": "COC(=O)CC(=O)[N]c1cccc(C(=O)O)c1 + [H] (hydrogen atom)", "bond_dissociation_enthalpy_kcal_per_mol": 99.6}
{"bond": "C-H", "radicals_formed": "COC(=O)[CH]C(=O)Nc1cccc(C(=O)O)c1 + [H] (hydrogen atom)", "bond_dissociation_enthalpy_kcal_per_mol": 92.3}
{"bond": "C-O", "radicals_formed": "[CH3] (methyl radical) + [O]C(=O)CC(=O)Nc1cccc(C(=O)O)c1", "bond_dissociation_enthalpy_kcal_per_mol": 91.1}
{"bond": "C-C", "radicals_formed": "CO[C]=O + [CH2]C(=O)Nc1cccc(C(=O)O)c1", "bond_dissociation_enthalpy_kcal_per_mol": 90.5}
{"bond": "C-N", "radicals_formed": "COC(=O)C[C]=O + [NH]c1cccc(C(=O)O)c1", "bond_dissociation_enthalpy_kcal_per_mol": 88.0}
{"bond": "C-C", "radicals_formed": "[CH2]C(=O)OC + O=[C]Nc1cccc(C(=O)O)c1", "bond_dissociation_enthalpy_kcal_per_mol": 84.9}

**COC(=O)CC(=O)Nc1cccc(C(=O)OC)c1**

{"bond": "C-H", "radicals_formed": "COC(=O)CC(=O)Nc1[c]c(C(=O)OC)ccc1 + [H] (hydrogen atom)", "bond_dissociation_enthalpy_kcal_per_mol": 114.7}
{"bond": "C-H", "radicals_formed": "COC(=O)CC(=O)Nc1cc[c]c(C(=O)OC)c1 + [H] (hydrogen atom)", "bond_dissociation_enthalpy_kcal_per_mol": 114.4}
{"bond": "C-N", "radicals_formed": "COC(=O)CC([NH])=O + COC(=O)c1c[c]ccc1", "bond_dissociation_enthalpy_kcal_per_mol": 113.5}
{"bond": "C-H", "radicals_formed": "COC(=O)CC(=O)Nc1[c]ccc(C(=O)OC)c1 + [H] (hydrogen atom)", "bond_dissociation_enthalpy_kcal_per_mol": 113.4}
{"bond": "C-H", "radicals_formed": "COC(=O)CC(=O)Nc1c[c]cc(C(=O)OC)c1 + [H] (hydrogen atom)", "bond_dissociation_enthalpy_kcal_per_mol": 112.8}
{"bond": "C-C", "radicals_formed": "COC(=O)CC(=O)Nc1c[c]ccc1 + CO[C]=O", "bond_dissociation_enthalpy_kcal_per_mol": 107.8}
{"bond": "C-O", "radicals_formed": "C[O] (methoxy radical) + COC(=O)c1cccc(NC(=O)C[C]=O)c1", "bond_dissociation_enthalpy_kcal_per_mol": 102.2}
{"bond": "C-O", "radicals_formed": "COC(=O)CC(=O)Nc1cccc([C]=O)c1 + C[O] (methoxy radical)", "bond_dissociation_enthalpy_kcal_per_mol": 100.6}
{"bond": "C-H", "radicals_formed": "[CH2]OC(=O)CC(=O)Nc1cccc(C(=O)OC)c1 + [H] (hydrogen atom)", "bond_dissociation_enthalpy_kcal_per_mol": 100.2}
{"bond": "N-H", "radicals_formed": "COC(=O)CC(=O)[N]c1cccc(C(=O)OC)c1 + [H] (hydrogen atom)", "bond_dissociation_enthalpy_kcal_per_mol": 99.4}
{"bond": "C-H", "radicals_formed": "[CH2]OC(=O)c1cccc(NC(=O)CC(=O)OC)c1 + [H] (hydrogen atom)", "bond_dissociation_enthalpy_kcal_per_mol": 99.1}
{"bond": "C-H", "radicals_formed": "COC(=O)[CH]C(=O)Nc1cccc(C(=O)OC)c1 + [H] (hydrogen atom)", "bond_dissociation_enthalpy_kcal_per_mol": 92.2}
{"bond": "C-C", "radicals_formed": "CO[C]=O + [CH2]C(=O)Nc1cccc(C(=O)OC)c1", "bond_dissociation_enthalpy_kcal_per_mol": 91.0}
{"bond": "C-O", "radicals_formed": "[CH3] (methyl radical) + COC(=O)c1cccc(NC(=O)CC([O])=O)c1", "bond_dissociation_enthalpy_kcal_per_mol": 90.7}
{"bond": "C-N", "radicals_formed": "COC(=O)C[C]=O + COC(=O)c1cccc([NH])c1", "bond_dissociation_enthalpy_kcal_per_mol": 87.9}
{"bond": "C-O", "radicals_formed": "COC(=O)CC(=O)Nc1cccc(C([O])=O)c1 + [CH3] (methyl radical)", "bond_dissociation_enthalpy_kcal_per_mol": 87.5}
{"bond": "C-C", "radicals_formed": "[CH2]C(=O)OC + COC(=O)c1cccc(N[C]=O)c1", "bond_dissociation_enthalpy_kcal_per_mol": 84.9}

**COC(=O)CC(=O)Nc1cccc(C(C)=O)c1**

{"bond": "C-N", "radicals_formed": "COC(=O)CC([NH])=O + CC(=O)c1c[c]ccc1", "bond_dissociation_enthalpy_kcal_per_mol": 113.6}
{"bond": "C-H", "radicals_formed": "COC(=O)CC(=O)Nc1[c]ccc(C(C)=O)c1 + [H] (hydrogen atom)", "bond_dissociation_enthalpy_kcal_per_mol": 113.4}
{"bond": "C-H", "radicals_formed": "COC(=O)CC(=O)Nc1c[c]cc(C(C)=O)c1 + [H] (hydrogen atom)", "bond_dissociation_enthalpy_kcal_per_mol": 112.8}
{"bond": "C-H", "radicals_formed": "COC(=O)CC(=O)Nc1cc[c]c(C(C)=O)c1 + [H] (hydrogen atom)", "bond_dissociation_enthalpy_kcal_per_mol": 112.6}
{"bond": "C-H", "radicals_formed": "COC(=O)CC(=O)Nc1[c]c(C(C)=O)ccc1 + [H] (hydrogen atom)", "bond_dissociation_enthalpy_kcal_per_mol": 112.1}
{"bond": "C-O", "radicals_formed": "C[O] (methoxy radical) + CC(=O)c1cccc(NC(=O)C[C]=O)c1", "bond_dissociation_enthalpy_kcal_per_mol": 102.2}
{"bond": "C-H", "radicals_formed": "[CH2]OC(=O)CC(=O)Nc1cccc(C(C)=O)c1 + [H] (hydrogen atom)", "bond_dissociation_enthalpy_kcal_per_mol": 100.2}
{"bond": "N-H", "radicals_formed": "COC(=O)CC(=O)[N]c1cccc(C(C)=O)c1 + [H] (hydrogen atom)", "bond_dissociation_enthalpy_kcal_per_mol": 98.4}
{"bond": "C-C", "radicals_formed": "COC(=O)CC(=O)Nc1c[c]ccc1 + C[C]=O (acetyl radical)", "bond_dissociation_enthalpy_kcal_per_mol": 98.1}
{"bond": "C-H", "radicals_formed": "[CH2]C(=O)c1cccc(NC(=O)CC(=O)OC)c1 + [H] (hydrogen atom)", "bond_dissociation_enthalpy_kcal_per_mol": 96.5}
{"bond": "C-H", "radicals_formed": "COC(=O)[CH]C(=O)Nc1cccc(C(C)=O)c1 + [H] (hydrogen atom)", "bond_dissociation_enthalpy_kcal_per_mol": 92.1}
{"bond": "C-O", "radicals_formed": "[CH3] (methyl radical) + CC(=O)c1cccc(NC(=O)CC([O])=O)c1", "bond_dissociation_enthalpy_kcal_per_mol": 90.8}
{"bond": "C-C", "radicals_formed": "CO[C]=O + [CH2]C(=O)Nc1cccc(C(C)=O)c1", "bond_dissociation_enthalpy_kcal_per_mol": 90.6}
{"bond": "C-N", "radicals_formed": "COC(=O)C[C]=O + CC(=O)c1cccc([NH])c1", "bond_dissociation_enthalpy_kcal_per_mol": 87.8}
{"bond": "C-C", "radicals_formed": "COC(=O)CC(=O)Nc1cccc([C]=O)c1 + [CH3] (methyl radical)", "bond_dissociation_enthalpy_kcal_per_mol": 85.2}
{"bond": "C-C", "radicals_formed": "[CH2]C(=O)OC + CC(=O)c1cccc(N[C]=O)c1", "bond_dissociation_enthalpy_kcal_per_mol": 84.9}